Calculated enthalpies of isomers (gas phase, 298.15 K):

C14H27NO5 (±0.013 eV):

isomer: relative enthalpy (eV)
CCO[C@](O)(OC)[C@@H]1CC[C@H]2C[C@](O)(CO)CC[C@H]2N1: 0.000
CCO[C@](O)(OC)[C@H]1CC[C@H]2C[C@@](O)(CO)CC[C@@H]2N1: 0.165
CCO[C@](O)(OC)[C@H]1CC[C@H]2C[C@@](O)(CO)CC[C@H]2N1: 0.212
CCO[C@](O)(OC)[C@H]1CC[C@@H]2C[C@](O)(CO)CC[C@@H]2N1: 0.263

C9H12 (±0.008 eV):

C#C[C@H]1CC[C@@H]1C(=C)C: 0.000
C#C[C@H]1CC[C@H]1C(=C)C: 0.055

C10H12BNO3 (±0.011 eV):

O=C(CB(O)O)/N=C/Cc1ccccc1: 0.000
O=C(CB(O)O)/N=C\Cc1ccccc1: 0.026

C5H10N2O4 (±0.02 eV):

CC(=O)OC[C@](N)(O)C(N)=O: 0.000
NC[C@H](O)C(=O)OCC(N)=O: 0.378
NC(=O)[C@H](N)C(=O)OCCO: 0.414
CC(=O)NCOC(=O)[C@H](N)O: 0.480
CC(C)[C@H](N[N+](=O)[O-])C(=O)O: 3.625